Computed proton affinities (isolated molecules, 298.15 K, machine-learned potential, ±0.02 eV)

CN1CCC(C#N)CC1:

ion formed,atom,proton affinity (eV)
C[NH+]1CCC(C#N)CC1,N,9.714
CN1CCC(C#[NH+])CC1,N,8.421

CN1CCC(CN)CC1:

ion formed,atom,proton affinity (eV)
C[NH+]1CCC(CN)CC1,N,10.309

CN1CCC(CO)CC1:

ion formed,atom,proton affinity (eV)
C[NH+]1CCC(CO)CC1,N,10.207

CN1CCC(N)CC1:

ion formed,atom,proton affinity (eV)
C[NH+]1CCC(N)CC1,N,10.157
CN1CCC([NH3+])CC1,N,9.861

CN1CCC(S)CC1:

ion formed,atom,proton affinity (eV)
C[NH+]1CCC(S)CC1,N,9.927
CN1CCC([SH2+])CC1,S,8.422

COC1CCN(F)CC1:

ion formed,atom,proton affinity (eV)
COC1CC[NH+](F)CC1,N,9.261
C[OH+]C1CCN(F)CC1,O,8.612

COC1CCN(O)CC1:

ion formed,atom,proton affinity (eV)
COC1CC[NH+](O)CC1,N,9.666

COC1CCNCC1:

ion formed,atom,proton affinity (eV)
COC1CC[NH2+]CC1,N,9.966

CON1CCC(S)CC1:

ion formed,atom,proton affinity (eV)
CO[NH+]1CCC(S)CC1,N,9.545
CON1CCC([SH2+])CC1,S,8.332
C[OH+]N1CCC(S)CC1,O,8.280

CSC1CCN(N)CC1:

ion formed,atom,proton affinity (eV)
CSC1CC[NH+](N)CC1,N,9.777
CSC1CCN([NH3+])CC1,N,9.463
C[SH+]C1CCN(N)CC1,S,8.826

CSC1CCN(O)CC1:

ion formed,atom,proton affinity (eV)
CSC1CC[NH+](O)CC1,N,9.564
C[SH+]C1CCN(O)CC1,S,8.904
CSC1CCN([OH2+])CC1,O,8.163

CSN1CCC(C)CC1:

ion formed,atom,proton affinity (eV)
CS[NH+]1CCC(C)CC1,N,9.693
C[SH+]N1CCC(C)CC1,S,8.879